Calculated proton affinities (isolated molecules, 298.15 K, from a machine-learned potential, ±2 kJ/mol)

C=CS(=O)(=O)CCBr:

ion formed: atom | proton affinity (kJ/mol)
C=CS(=O)(=[OH+])CCBr: O | 799.1

C=CS(=O)(=O)CCC(=C)C:

C=CS(=O)(=[OH+])CCC(=C)C: O | 849.7

C=CS(=O)(=O)CCC(C)=O:

C=CS(=O)(=[OH+])CCC(C)=O: O | 877.2
C=CS(=O)(=O)CCC(C)=[OH+]: O | 876.5